# Calculated conformers (isolated molecules, atoms numbered as in the SMILES, hydrogens last, ±0.1 kcal/mol)

## O/N=C\[C@H]1CCO[C@H]2NCSC[C@H]12

conformer: shape, energy above the lowest (kcal/mol)
1: H14-O1-N2-C3 -178°; N2-C3-C4-C5 136°; C3 on C4 equatorial; N9 on C8 equatorial; C12 on C13 equatorial; O7 on C8 equatorial; C4 on C13 equatorial, 0.00
2: H14-O1-N2-C3 -178°; N2-C3-C4-C5 135°; C3 on C4 equatorial; N9 on C8 equatorial; C12 on C13 equatorial; O7 on C8 equatorial; C4 on C13 equatorial, 2.17
3: H14-O1-N2-C3 -180°; N2-C3-C4-C5 -67°; C3 on C4 equatorial; N9 on C8 equatorial; C12 on C13 equatorial; O7 on C8 equatorial; C4 on C13 equatorial, 2.19
4: H14-O1-N2-C3 -179°; N2-C3-C4-C5 -65°; C3 on C4 equatorial; N9 on C8 equatorial; C12 on C13 equatorial; O7 on C8 equatorial; C4 on C13 equatorial, 4.62

## FC(F)(F)c1ccc([C@H]2C[C@H]3CCC[C@@H]2C3)cc1

1: F1-C2-C5-C6 160°; C7-C8-C9-C10 -162°; C10 on C11 axial; C9 on C15 axial, 0.00
2: F1-C2-C5-C6 30°; C7-C8-C9-C10 -155°, 5.14
3: F1-C2-C5-C6 155°; C7-C8-C9-C10 -31°, 5.62

## FC(F)(F)c1ccc([C@H]2C[C@@H]3CCC[C@H]2C3)cc1

1: F1-C2-C5-C6 -151°; C7-C8-C9-C10 138°; C10 on C11 axial; C9 on C15 axial, 0.00
2: F1-C2-C5-C6 -48°; C7-C8-C9-C10 39°; C10 on C11 axial; C9 on C15 axial, 1.77
3: F1-C2-C5-C6 -141°; C7-C8-C9-C10 -58°, 5.38
4: F1-C2-C5-C6 -153°; C7-C8-C9-C10 16°, 6.75

## CC(=O)N[C@H](Br)CCOC(F)(F)F

1: C1-C2-N4-C5 168°; C2-N4-C5-Br6 -84°; N4-C5-C7-C8 -176°; C5-C7-C8-O9 60°; C7-C8-O9-C10 -176°, 0.00
2: C1-C2-N4-C5 175°; C2-N4-C5-Br6 -85°; N4-C5-C7-C8 -54°; C5-C7-C8-O9 82°; C7-C8-O9-C10 -168°, 0.33
3: C1-C2-N4-C5 -169°; C2-N4-C5-Br6 71°; N4-C5-C7-C8 -168°; C5-C7-C8-O9 58°; C7-C8-O9-C10 -178°, 1.08
4: C1-C2-N4-C5 -12°; C2-N4-C5-Br6 -76°; N4-C5-C7-C8 67°; C5-C7-C8-O9 -64°; C7-C8-O9-C10 -175°; hydrogen bond N4-H···O9 2.13 Å, 1.09
5: C1-C2-N4-C5 178°; C2-N4-C5-Br6 -91°; N4-C5-C7-C8 -68°; C5-C7-C8-O9 64°; C7-C8-O9-C10 76°, 1.79